## Computed tautomeric equilibria (isolated molecules, 298.15 K, ±2 kJ/mol)

tautomer A	tautomer B	ΔH (A to B) (kJ/mol)	ΔG (A to B) (kJ/mol)
C=C(O)c1nc(C(=O)O)co1	CC(=O)c1nc(C(=O)O)co1	-30	-33
C=C(O)c1nc(C(C)(C)C)co1	CC(=O)c1nc(C(C)(C)C)co1	-30	-34
C=C(O)c1nc(C(F)(F)F)co1	CC(=O)c1nc(C(F)(F)F)co1	-30	-34
C=C(O)c1nc(C(N)=O)co1	CC(=O)c1nc(C(N)=O)co1	-31	-34
CC(=O)c1nc(C(=N)O)co1	CC(=O)c1nc(C(N)=O)co1	-51	-53
C=C(O)c1nc(C(=N)O)co1	CC(=O)c1nc(C(N)=O)co1	-82	-87
C=C(O)c1nc(C)co1	CC(=O)c1nc(C)co1	-30	-34
C=C(O)c1nc(C2CC2)co1	CC(=O)c1nc(C2CC2)co1	-31	-34
C=C(O)c1nc(CN)co1	CC(=O)c1nc(CN)co1	-30	-34
C=C(O)c1nc(CO)co1	CC(=O)c1nc(CO)co1	-30	-34